Enthalpies of isomers, computed (isolated molecules, 298.15 K):

C8H8ClF3O (±0.01 eV):

isomer	enthalpy above the lowest of these (eV)
FC(F)(F)O/C=C/C=C/C=C/CCl	0.000
FC(F)(F)O/C=C/C=C\C=C\CCl	0.060
FC(F)(F)O/C=C/C=C/C=C\CCl	0.064
FC(F)(F)O/C=C/C=C\C=C/CCl	0.130

C9H16BNO4S (±0.011 eV):

isomer	enthalpy above the lowest of these (eV)
COC(=O)[C@]1(B(O)O)SC[C@H]2CNCC[C@@H]21	0.000
COC(=O)[C@]1(B(O)O)SC[C@@H]2CNCC[C@H]21	0.100
COC(=O)[C@]1(B(O)O)SC[C@@H]2CNCC[C@@H]21	0.111
COC(=O)[C@]1(B(O)O)SC[C@H]2CNCC[C@H]21	0.325

C7H10O (±0.008 eV):

isomer	enthalpy above the lowest of these (eV)
C#CC/C(C)=C/OC	0.000
C#CC/C(C)=C\OC	0.009

C13H12N2 (±0.03 eV):

isomer	enthalpy above the lowest of these (eV)
CC(C)c1ccc2ccc(C#N)nc2c1	0.000
C=Cc1cccnc1-c1ccc(N)cc1	0.468
N#Cc1ccc(C[C@H](C#N)C2CC2)cc1	1.283
c1ccc(-c2ccc(C3CC3)nn2)cc1	1.805

C16H18 (±0.011 eV):

isomer	enthalpy above the lowest of these (eV)
C(=C/C1CCC1)/C=C/C=C/c1ccccc1	0.000
C(=C/C=C/C1CCC1)/C=C/c1ccccc1	0.007
C(/C=C\C1CCC1)=C/C=C/c1ccccc1	0.070
C(/C=C\c1ccccc1)=C/C=C/C1CCC1	0.115

C11H8BrNO2 (±0.011 eV):

isomer	enthalpy above the lowest of these (eV)
N#Cc1ccc([C@H]2COC(=O)[C@@H]2Br)cc1	0.000
N#Cc1ccc([C@H]2COC(=O)[C@H]2Br)cc1	0.048

C15H16O2S (±0.03 eV):

isomer	enthalpy above the lowest of these (eV)
CS(=O)(=O)CCc1cccc(-c2ccccc2)c1	0.000
c1ccc2cc(OC[C@H]3OCCCS3)ccc2c1	0.516
COc1ccc(-c2cccc(C[S@](C)=O)c2)cc1	0.956

C4H7FO (±0.007 eV):

isomer	enthalpy above the lowest of these (eV)
O[C@H]1C[C@H]1CF	0.000
O[C@H]1C[C@@H]1CF	0.016